Calculated reaction energies (isolated molecules, 298.15 K, ±4 kJ/mol)

{"reaction": "C=CCCCCOP(=O)(O)O + Br (hydrogen bromide) -> CC(Br)CCCCOP(=O)(O)O", "heat_of_reaction_kj_per_mol": -83}
{"reaction": "C=CCCCCOP(=O)(O)O + O (water) -> C=CCCCCO + O=P(O)(O)O (phosphoric acid)", "heat_of_reaction_kj_per_mol": 17}
{"reaction": "CC(=O)Nc1ccc2nc(C(C)C)[nH]c2c1 + O (water) -> CC(=O)O (acetic acid) + CC(C)c1nc2ccc(N)cc2[nH]1", "heat_of_reaction_kj_per_mol": 13}
{"reaction": "CC(=O)Nc1ccc2nc(C(C)C)[nH]c2c1 + ClCl (chlorine) -> CC(=O)Nc1cc2[nH]c(C(C)C)nc2cc1Cl + Cl (hydrogen chloride)", "heat_of_reaction_kj_per_mol": -125}
{"reaction": "CC(C)(C)C=C=Cc1ccc(C#N)cc1 + Br (hydrogen bromide) -> CC(C)(C)C(Br)C=Cc1ccc(C#N)cc1", "heat_of_reaction_kj_per_mol": -110}
{"reaction": "CC(C)(C)C=C=Cc1ccc(C#N)cc1 + BrBr (bromine) -> CC(C)(C)C=C(Br)C(Br)c1ccc(C#N)cc1", "heat_of_reaction_kj_per_mol": -127}